Calculated electron affinities of radicals (gas phase, 298.15 K, ±0.5 kcal/mol)

| radical | anion | electron affinity (kcal/mol) |
| --- | --- | --- |
| C#Cc1cccnc1[NH] | C#Cc1cccnc1[NH-] | 52.4 |
| C#Cc1cccnc1C(=O)O[O] | C#Cc1cccnc1C(=O)O[O-] | 60.5 |
| C#Cc1cccnc1B([O])O | C#Cc1cccnc1B([O-])O | 71.0 |
| [C]#Cc1cccnc1N | [C-]#Cc1cccnc1N | 74.3 |
| [C]#CCc1cccnc1-c1ccc(OC)cc1 | [C-]#CCc1cccnc1-c1ccc(OC)cc1 | 75.6 |
| [C]#CCc1cccnc1C#CC | [C-]#CCc1cccnc1C#CC | 75.9 |
| [C]#CCc1cccnc1C=O | [C-]#CCc1cccnc1C=O | 76.4 |
| [C]#Cc1cccnc1 | [C-]#Cc1cccnc1 | 78.6 |
| [C]#CCc1cccnc1-c1ccncc1 | [C-]#CCc1cccnc1-c1ccncc1 | 78.8 |
| [C]#Cc1cccnc1Cc1ccccc1 | [C-]#Cc1cccnc1Cc1ccccc1 | 81.5 |
| [C]#Cc1cccnc1C(=O)O | [C-]#Cc1cccnc1C(=O)O | 83.1 |
| C#Cc1cccnc1C([O])=O | C#Cc1cccnc1C(=O)[O-] | 83.7 |
| [C]#Cc1cccnc1-c1ccncc1 | [C-]#Cc1cccnc1-c1ccncc1 | 85.4 |
| [C]#Cc1cccnc1C(=O)OO | [C-]#Cc1cccnc1C(=O)OO | 87.0 |
| [C]#Cc1cccnc1C#N | [C-]#Cc1cccnc1C#N | 89.4 |
| [C]#Cc1cccnc1B(O)O | [C-]#Cc1cccnc1B(O)O | 91.3 |